Isomers, computed (gas phase, 298.15 K)

**C5H8N2O6 (±2 kJ/mol)**

| isomer | enthalpy above the lowest of these (kJ/mol) |
| --- | --- |
| CC(=O)OCNC(=O)OC[N+](=O)[O-] | 0.0 |
| COC(=O)COC(=O)NC[N+](=O)[O-] | 26.6 |

**C11H15N3O2S3 (±1.2 kJ/mol)**

| isomer | enthalpy above the lowest of these (kJ/mol) |
| --- | --- |
| Cc1ncncc1NS(=O)(=O)[C@@H]1CS[C@H]2[C@@H]1C[C@@H]2S | 0.0 |
| Cc1ncncc1NS(=O)(=O)[C@@H]1CS[C@@H]2[C@H]1C[C@@H]2S | 0.9 |
| Cc1ncncc1NS(=O)(=O)[C@@H]1CS[C@@H]2[C@@H]1C[C@@H]2S | 84.8 |

**C16H21NS2 (±3 kJ/mol)**

| isomer | enthalpy above the lowest of these (kJ/mol) |
| --- | --- |
| C=Cc1nc(C[C@@H]2CS[C@@H]3[C@@H]4CCC[C@@H]4C[C@H]23)cs1 | 0.0 |
| c1ccc(CS[C@@H]2CCC[C@@H]3CS[C@@H]4N[C@@H]4[C@H]32)cc1 | 60.1 |
| C(#C[C@@H]1CSC[C@@H](SCC2CCC2)C1)c1ccc[nH]1 | 221.9 |

**C9H15NO3 (±2 kJ/mol)**

| isomer | enthalpy above the lowest of these (kJ/mol) |
| --- | --- |
| C=CCCC(=O)O[C@@H](C)CC(N)=O | 0.0 |
| C=CC[C@@H](C)OC(=O)CNC(C)=O | 18.0 |
| C[C@@H](CC1CC1)OC(=O)CC(N)=O | 25.2 |
| C[C@@H](CC(N)=O)OC(=O)CC1CC1 | 28.5 |
| C[C@@H](CCC#N)OC(=O)CCCO | 35.8 |
| COCCC(=O)O[C@@H](C)CCC#N | 74.7 |